**Enthalpies of isomers, calculated (isolated molecules, 298.15 K)**

C10H18N2O2 (±0.2 kcal/mol):

isomer: enthalpy above the lowest of these (kcal/mol)
CC(=O)N[C@@H]1CC[C@@H]2OCNC[C@H]2C1: 3.6
CC(=O)N[C@@H]1CC[C@H]2OCNC[C@H]2C1: 4.0
CC(=O)N[C@@H]1CC[C@H]2OCNC[C@@H]2C1: 0.0
CC(=O)N[C@@H]1CC[C@@H]2OCNC[C@@H]2C1: 0.4

C11H22N2S (±0.2 kcal/mol):

CS[C@@H]1CC[C@@H]2NCCCC[C@@H]2CN1: 1.0
CS[C@@H]1CC[C@@H]2NCCCC[C@H]2CN1: 1.1
CS[C@@H]1CC[C@H]2NCCCC[C@@H]2CN1: 0.8
CS[C@@H]1CC[C@H]2NCCCC[C@H]2CN1: 0.0

C8H11ClO2 (±0.5 kcal/mol):

COCC[C@@H](Cl)c1ccco1: 0.0
CC#C[C@@H](Cl)CCOC(C)=O: 2.2
C#CCCC[C@@H](Cl)OC(C)=O: 3.2

C9H13N7O3S (±0.9 kcal/mol):

NCOCCn1nnnc1NS(=O)(=O)c1cccnc1: 0.0
CN[C@@H]1[C@@H]([N+](=O)[O-])OCN1[C@H](SCC#N)c1nc[nH]n1: 42.9

C14H16ClN5O4 (±1 kcal/mol):

C[C@@H](O)Cc1cc(Cl)c(O)c([N+](=O)[O-])c1/C=C(/CN)c1c[nH]nn1: 52.0
NC(=O)[C@@H]1CCN[C@](O)(/C=N/COc2ccc(Cl)c3nnoc23)C1: 0.0

C11H15N3O (±0.2 kcal/mol):

c1cc(O[C@@H]2C[C@H]3NCC[C@@H]3N2)ccn1: 14.1
c1cc(O[C@@H]2C[C@@H]3NCC[C@H]3N2)ccn1: 13.8
c1cc(O[C@@H]2C[C@@H]3NCC[C@@H]3N2)ccn1: 0.0
c1cc(O[C@@H]2C[C@H]3NCC[C@H]3N2)ccn1: 0.8